A distorted molecule: calculated positions (Å) and forces (eV/Å, ±0.009); atoms in the order of the SMILES, hydrogens last

COC(=O)N[C@H](C(=O)O)C(F)F

Energy above the relaxed shape: 0.258 eV

C1: at (0.002, -1.449, 3.283); force (0.020, -0.028, 0.001)
O2: at (-0.612, -1.175, 2.020); force (-0.001, 0.018, -0.030)
C3: at (0.116, -0.382, 1.219); force (-0.016, -0.029, 0.018)
O4: at (1.189, 0.100, 1.508); force (0.024, 0.014, -0.017)
N5: at (-0.504, -0.202, 0.027); force (0.016, 0.036, 0.034)
C6: at (0.039, 0.719, -0.927); force (-0.104, -0.374, -0.263)
C7: at (-1.074, 1.121, -1.876); force (-0.121, -0.024, -0.061)
O8: at (-2.170, 0.629, -1.866); force (0.078, 0.038, 0.022)
O9: at (-0.689, 2.085, -2.714); force (-0.019, -0.004, -0.006)
C10: at (1.206, 0.075, -1.675); force (-0.666, -1.061, -1.671)
F11: at (1.897, 1.002, -2.372); force (-0.334, -0.547, 0.056)
F12: at (0.684, -0.926, -2.651); force (1.137, 2.254, 2.189)
H13: at (-0.690, -2.100, 3.803); force (-0.001, 0.006, 0.000)
H14: at (0.959, -1.945, 3.138); force (-0.012, 0.010, 0.004)
H15: at (0.156, -0.528, 3.838); force (0.000, 0.013, 0.005)
H16: at (-1.432, -0.557, -0.128); force (-0.014, -0.004, -0.030)
H17: at (0.433, 1.607, -0.430); force (0.072, -0.009, -0.026)
H18: at (-1.434, 2.257, -3.305); force (0.033, -0.010, 0.026)
H19: at (1.877, -0.425, -0.982); force (-0.093, -0.297, -0.248)